Distorted molecules, calculated positions (Å), relaxed positions (Å), forces (eV/Å, ±0.009) and work on the way back, half of force times distance (eV). Atoms in the order of the SMILES, hydrogens last

CC(=O)Nc1cc(C(C)=O)no1

C1: at (0.69, 1.80, 3.72); relaxed (0.69, 1.80, 3.72); force (-0.04, 0.00, -0.02); work (0.00)
C2: at (0.83, 0.99, 2.46); relaxed (0.83, 0.99, 2.46); force (-0.07, 0.05, 0.04); work (0.00)
O3: at (1.82, 0.35, 2.18); relaxed (1.82, 0.35, 2.18); force (0.07, -0.05, -0.03); work (0.00)
N4: at (-0.27, 1.04, 1.61); relaxed (-0.27, 1.04, 1.61); force (-0.25, 0.00, -0.21); work (0.00)
C5: at (-0.32, 0.39, 0.40); relaxed (-0.32, 0.39, 0.40); force (-1.72, 0.51, -0.50); work (0.00)
C6: at (0.52, -0.41, -0.30); relaxed (0.52, -0.41, -0.30); force (-0.78, 0.52, 0.28); work (0.00)
C7: at (-0.25, -0.71, -1.45); relaxed (-0.25, -0.71, -1.45); force (-0.46, 0.16, -0.10); work (0.00)
C8: at (0.17, -1.56, -2.60); relaxed (0.17, -1.56, -2.60); force (-0.06, 0.03, 0.01); work (0.00)
C9: at (-0.82, -1.74, -3.72); relaxed (-0.82, -1.74, -3.72); force (0.01, -0.02, -0.01); work (0.00)
O10: at (1.27, -2.07, -2.60); relaxed (1.27, -2.07, -2.60); force (0.00, 0.02, 0.03); work (0.00)
N11: at (-1.43, -0.15, -1.45); relaxed (-1.43, -0.15, -1.45); force (-0.55, -0.48, -1.31); work (0.00)
O12: at (-1.60, 0.58, -0.31); relaxed (-1.49, 0.57, -0.25); force (3.78, -0.81, 1.71); work (0.26)
H13: at (-0.33, 2.14, 3.91); relaxed (-0.33, 2.14, 3.91); force (0.02, -0.01, -0.01); work (0.00)
H14: at (1.03, 1.19, 4.55); relaxed (1.03, 1.19, 4.55); force (0.01, 0.00, 0.01); work (0.00)
H15: at (1.34, 2.66, 3.65); relaxed (1.34, 2.66, 3.65); force (0.01, 0.01, 0.00); work (0.00)
H16: at (-1.08, 1.57, 1.88); relaxed (-1.08, 1.57, 1.88); force (0.02, 0.01, 0.03); work (0.00)
H17: at (1.51, -0.73, -0.04); relaxed (1.51, -0.73, -0.04); force (0.01, 0.03, 0.05); work (0.00)
H18: at (-1.74, -2.16, -3.33); relaxed (-1.74, -2.16, -3.33); force (0.00, 0.00, -0.01); work (0.00)
H19: at (-1.07, -0.78, -4.16); relaxed (-1.07, -0.78, -4.16); force (-0.01, 0.01, 0.00); work (0.00)
H20: at (-0.39, -2.40, -4.47); relaxed (-0.39, -2.40, -4.47); force (-0.01, 0.02, 0.02); work (0.00)

Sum of the work: 0.26 eV. Energy above the relaxed shape: 0.32 eV

CCNC(=O)[C@H](N)[S@@](C)=O

C1: at (-0.21, 3.14, 0.66); relaxed (-0.16, 3.15, 0.73); force (2.75, 0.85, 5.05); work (0.25)
C2: at (1.12, 2.33, 0.69); relaxed (1.12, 2.33, 0.69); force (-0.68, 0.11, -0.61); work (0.00)
N3: at (0.86, 0.91, 0.53); relaxed (0.86, 0.91, 0.53); force (0.09, -0.08, -0.02); work (0.00)
C4: at (0.59, 0.39, -0.68); relaxed (0.59, 0.39, -0.68); force (0.01, -0.03, 0.05); work (0.00)
O5: at (0.66, 1.01, -1.73); relaxed (0.66, 1.01, -1.73); force (0.00, 0.03, -0.01); work (0.00)
C6: at (0.21, -1.10, -0.69); relaxed (0.21, -1.10, -0.69); force (0.01, 0.02, 0.01); work (0.00)
N7: at (-0.16, -1.53, -2.01); relaxed (-0.16, -1.53, -2.01); force (-0.01, -0.01, -0.01); work (0.00)
S8: at (-1.22, -1.35, 0.45); relaxed (-1.22, -1.35, 0.45); force (-0.01, -0.01, -0.01); work (0.00)
C9: at (-1.27, -3.13, 0.28); relaxed (-1.27, -3.13, 0.28); force (-0.03, 0.00, 0.02); work (0.00)
O10: at (-0.70, -1.09, 1.83); relaxed (-0.70, -1.09, 1.83); force (0.01, 0.00, 0.00); work (0.00)
H11: at (-0.72, 3.02, -0.19); relaxed (-0.72, 3.02, -0.19); force (-1.78, -0.42, -3.06); work (0.00)
H12: at (-0.80, 2.83, 1.56); relaxed (-0.80, 2.83, 1.56); force (0.16, 0.16, -0.95); work (0.00)
H13: at (0.06, 4.20, 0.87); relaxed (0.06, 4.20, 0.87); force (-0.40, -0.72, -0.49); work (0.00)
H14: at (1.74, 2.64, -0.15); relaxed (1.74, 2.64, -0.15); force (0.09, -0.05, -0.01); work (0.00)
H15: at (1.69, 2.46, 1.60); relaxed (1.69, 2.46, 1.60); force (-0.24, 0.15, 0.04); work (0.00)
H16: at (0.58, 0.35, 1.33); relaxed (0.58, 0.35, 1.33); force (0.00, 0.00, 0.00); work (0.00)
H17: at (1.02, -1.68, -0.23); relaxed (1.02, -1.68, -0.23); force (-0.01, 0.00, 0.00); work (0.00)
H18: at (-0.06, -0.73, -2.63); relaxed (-0.06, -0.73, -2.63); force (0.01, 0.00, 0.00); work (0.00)
H19: at (0.44, -2.27, -2.33); relaxed (0.44, -2.27, -2.33); force (0.00, -0.01, 0.00); work (0.00)
H20: at (-1.48, -3.38, -0.76); relaxed (-1.48, -3.38, -0.76); force (0.00, 0.00, -0.01); work (0.00)
H21: at (-2.08, -3.48, 0.92); relaxed (-2.08, -3.48, 0.92); force (0.02, 0.01, -0.01); work (0.00)
H22: at (-0.32, -3.54, 0.61); relaxed (-0.32, -3.54, 0.61); force (0.01, -0.01, 0.01); work (0.00)

Sum of the work: 0.25 eV. Energy above the relaxed shape: 0.24 eV

O=C(O)C[C@H]1C(=O)OC[C@@H]1c1ccc(Cl)cc1

O1: at (2.96, 1.16, -0.86); relaxed (2.94, 1.06, -0.97); force (-1.03, 11.44, -26.29); work (0.88)
C2: at (3.03, 0.79, 0.07); relaxed (3.03, 0.51, 0.10); force (0.97, -14.91, 28.92); work (2.52)
O3: at (4.21, -0.21, 0.60); relaxed (4.16, -0.08, 0.52); force (-2.73, 2.04, -0.22); work (0.21)
C4: at (1.93, 0.46, 1.15); relaxed (1.94, 0.39, 1.12); force (-0.55, 0.75, 0.21); work (-0.03)
C5: at (0.57, 1.07, 0.67); relaxed (0.67, 1.13, 0.75); force (0.70, 4.41, 4.18); work (0.33)
C6: at (0.80, 2.64, 0.38); relaxed (0.90, 2.61, 0.52); force (7.77, -1.66, 7.73); work (0.95)
O7: at (1.78, 3.21, 1.05); relaxed (1.70, 3.31, 1.08); force (-4.38, -1.64, -3.37); work (0.04)
O8: at (0.02, 3.11, -0.42); relaxed (0.04, 3.07, -0.41); force (-4.72, 1.90, -3.85); work (-0.10)
C9: at (-1.01, 1.88, -0.96); relaxed (-0.80, 2.00, -0.87); force (-0.89, 4.17, 5.71); work (0.41)
C10: at (-0.19, 0.84, -0.58); relaxed (-0.07, 0.70, -0.52); force (3.99, -8.22, -1.19); work (0.78)
C11: at (-1.06, -0.46, -0.60); relaxed (-0.96, -0.50, -0.38); force (-0.52, 3.89, 4.76); work (0.42)
C12: at (-0.79, -1.60, -1.19); relaxed (-0.74, -1.63, -1.17); force (1.25, -5.18, -3.10); work (0.08)
C13: at (-1.64, -2.98, -1.00); relaxed (-1.54, -2.76, -1.06); force (5.12, 8.06, -0.79); work (1.17)
C14: at (-2.52, -2.82, -0.06); relaxed (-2.57, -2.76, -0.13); force (-3.70, -0.73, 1.30); work (0.03)
Cl15: at (-3.50, -4.27, 0.09); relaxed (-3.58, -4.16, 0.03); force (-0.58, 0.16, 0.74); work (0.01)
C16: at (-2.89, -1.61, 0.59); relaxed (-2.81, -1.65, 0.68); force (0.24, 4.30, 4.19); work (0.11)
C17: at (-2.03, -0.33, 0.52); relaxed (-2.00, -0.54, 0.55); force (-1.56, -12.04, -7.65); work (1.13)
H18: at (4.78, 0.14, -0.04); relaxed (4.82, 0.05, -0.18); force (2.40, 0.04, -1.30); work (0.14)
H19: at (1.64, -0.60, 1.13); relaxed (1.73, -0.68, 1.28); force (1.22, -0.29, 0.00); work (0.07)
H20: at (2.29, 0.71, 2.30); relaxed (2.33, 0.77, 2.07); force (-1.17, -0.28, -3.26); work (0.34)
H21: at (0.05, 1.14, 1.70); relaxed (-0.02, 1.07, 1.60); force (-0.25, -0.27, -1.79); work (0.11)
H22: at (-2.02, 1.99, -0.33); relaxed (-1.76, 2.07, -0.37); force (2.21, 0.07, -1.96); work (0.33)
H23: at (-0.87, 2.09, -1.91); relaxed (-0.95, 2.13, -1.94); force (-0.92, 1.12, -4.80); work (0.13)
H24: at (0.77, 0.59, -1.24); relaxed (0.67, 0.51, -1.30); force (-2.40, 0.95, 0.11); work (0.08)
H25: at (0.18, -1.68, -1.92); relaxed (0.06, -1.62, -1.90); force (-2.60, 0.20, 1.65); work (0.18)
H26: at (-1.34, -3.57, -1.76); relaxed (-1.38, -3.63, -1.68); force (0.18, -2.89, -1.44); work (0.03)
H27: at (-3.78, -1.51, 1.53); relaxed (-3.62, -1.68, 1.40); force (2.74, -0.96, -3.17); work (0.51)
H28: at (-2.09, 0.35, 1.16); relaxed (-2.19, 0.32, 1.18); force (-0.76, 5.55, 4.67); work (0.00)

Sum of the work: 10.85 eV. Energy above the relaxed shape: 11.11 eV

NC(=O)/C=C/Cc1cccs1

N1: at (-2.61, 2.20, -0.99); relaxed (-2.61, 2.20, -0.99); force (-0.43, -0.51, -0.68); work (0.00)
C2: at (-1.65, 2.40, -0.05); relaxed (-1.65, 2.40, -0.05); force (-0.15, -7.55, -5.04); work (0.00)
O3: at (-1.62, 3.32, 0.58); relaxed (-1.62, 3.40, 0.64); force (0.42, 8.54, 5.89); work (0.52)
C4: at (-0.69, 1.28, 0.09); relaxed (-0.69, 1.28, 0.09); force (0.20, -0.50, -0.14); work (0.00)
C5: at (0.30, 1.35, 0.98); relaxed (0.30, 1.35, 0.98); force (-0.10, 0.01, -0.08); work (0.00)
C6: at (1.34, 0.30, 1.24); relaxed (1.34, 0.30, 1.24); force (0.02, 0.00, 0.03); work (0.00)
C7: at (1.24, -0.91, 0.36); relaxed (1.24, -0.91, 0.36); force (0.02, 0.02, 0.00); work (0.00)
C8: at (0.56, -2.07, 0.61); relaxed (0.56, -2.07, 0.61); force (0.01, -0.02, -0.01); work (0.00)
C9: at (0.64, -3.00, -0.47); relaxed (0.64, -3.00, -0.47); force (0.00, 0.01, 0.02); work (0.00)
C10: at (1.38, -2.53, -1.51); relaxed (1.38, -2.53, -1.51); force (0.00, 0.00, 0.00); work (0.00)
S11: at (1.98, -0.95, -1.19); relaxed (1.98, -0.95, -1.19); force (0.00, 0.01, 0.00); work (0.00)
H12: at (-2.58, 1.42, -1.62); relaxed (-2.58, 1.42, -1.62); force (-0.05, 0.06, 0.00); work (0.00)
H13: at (-3.25, 2.95, -1.17); relaxed (-3.25, 2.95, -1.17); force (0.01, -0.01, -0.02); work (0.00)
H14: at (-0.80, 0.41, -0.55); relaxed (-0.80, 0.41, -0.55); force (0.05, -0.02, 0.03); work (0.00)
H15: at (0.35, 2.25, 1.58); relaxed (0.35, 2.25, 1.58); force (0.02, 0.00, 0.02); work (0.00)
H16: at (2.32, 0.76, 1.15); relaxed (2.32, 0.76, 1.15); force (0.00, -0.01, 0.00); work (0.00)
H17: at (1.25, -0.02, 2.28); relaxed (1.25, -0.02, 2.28); force (0.01, 0.00, -0.01); work (0.00)
H18: at (0.03, -2.25, 1.53); relaxed (0.03, -2.25, 1.53); force (-0.01, 0.00, 0.00); work (0.00)
H19: at (0.19, -3.98, -0.46); relaxed (0.19, -3.98, -0.46); force (-0.01, -0.01, 0.00); work (0.00)
H20: at (1.62, -3.02, -2.44); relaxed (1.62, -3.02, -2.44); force (0.00, 0.00, -0.01); work (0.00)

Sum of the work: 0.52 eV. Energy above the relaxed shape: 0.46 eV